# Conformers (computed, gas phase, atoms numbered as in the SMILES, hydrogens last, machine-learned potential, ±0.4 kJ/mol)

## CC(=O)N/C=C\C=C\[C@H]1CO1

conformer: shape | ΔE (kJ/mol)
1: C1-C2-N4-C5 -180°; C2-N4-C5-C6 178°; C5-C6-C7-C8 178°; C7-C8-C9-C10 -69° | 0.00
2: C1-C2-N4-C5 177°; C2-N4-C5-C6 -180°; C5-C6-C7-C8 -179°; C7-C8-C9-C10 153° | 0.52
3: C1-C2-N4-C5 -1°; C2-N4-C5-C6 180°; C5-C6-C7-C8 179°; C7-C8-C9-C10 152° | 5.52
4: C1-C2-N4-C5 0°; C2-N4-C5-C6 179°; C5-C6-C7-C8 179°; C7-C8-C9-C10 -68° | 6.72
5: C1-C2-N4-C5 -172°; C2-N4-C5-C6 176°; C5-C6-C7-C8 40°; C7-C8-C9-C10 -67° | 10.67

## CC(=O)N/C=C/C=C/CC#N

1: C1-C2-N4-C5 -178°; C2-N4-C5-C6 180°; C5-C6-C7-C8 -180°; C7-C8-C9-C10 0° | 0.00
2: C1-C2-N4-C5 178°; C2-N4-C5-C6 -180°; C5-C6-C7-C8 -180°; C7-C8-C9-C10 -123° | 1.60
3: C1-C2-N4-C5 -179°; C2-N4-C5-C6 180°; C5-C6-C7-C8 180°; C7-C8-C9-C10 -123° | 1.62
4: C1-C2-N4-C5 0°; C2-N4-C5-C6 -180°; C5-C6-C7-C8 -180°; C7-C8-C9-C10 0° | 3.99
5: C1-C2-N4-C5 0°; C2-N4-C5-C6 -180°; C5-C6-C7-C8 -180°; C7-C8-C9-C10 -121° | 8.27